Deprotonation enthalpies (computed, isolated molecules, 298.15 K, ±0.02 eV)

N#CC1(N)CC1(S)CN:

| ion formed | atom | deprotonation enthalpy (eV) |
| --- | --- | --- |
| N#CC1(N)CC1([S-])CN | S | 14.664 |

N#CC1(NO)CCC1:

| ion formed | atom | deprotonation enthalpy (eV) |
| --- | --- | --- |
| N#CC1(N[O-])CCC1 | O | 15.692 |
| N#CC1([N-]O)CCC1 | N | 15.926 |